## Computed isomers of C9H9N3O4 (gas phase, 298.15 K, from a machine-learned potential, ±0.7 kcal/mol)

isomer	enthalpy above the lowest of these (kcal/mol)
CCOc1cc(Oc2nnno2)ccc1O	12.1
COC(=O)Cc1noc2c(OC)nncc12	5.0
COC(=O)C1(C(=O)OC)Cc2nncnc21	0.0